Computed conformers (isolated molecules, atoms numbered as in the SMILES, hydrogens last, ±0.1 kcal/mol)

**CN[C@H]([C@H](O)OC)N(Cc1cc[nH]n1)[C@@H](C)[C@@H](C(=O)O)S(N)(=O)=O**

| conformer | shape | relative energy (kcal/mol) |
| --- | --- | --- |
| 1 | C1-N2-C3-C4 -148°; N2-C3-C4-O5 -170°; C3-C4-O5-H31 18°; C3-C4-O6-C7 -175°; N2-C3-N8-C9 48°; hydrogen bond O5-H···N8 2.16 Å; hydrogen bond O20-H···N14 1.87 Å | 0.00 |
| 2 | C1-N2-C3-C4 -146°; N2-C3-C4-O5 73°; C3-C4-O5-H31 78°; C3-C4-O6-C7 -173°; N2-C3-N8-C9 -158° | 3.94 |
| 3 | C1-N2-C3-C4 -155°; N2-C3-C4-O5 -163°; C3-C4-O5-H31 16°; C3-C4-O6-C7 -176°; N2-C3-N8-C9 -93°; hydrogen bond O5-H···N8 2.06 Å | 5.72 |
| 4 | C1-N2-C3-C4 -99°; N2-C3-C4-O5 67°; C3-C4-O5-H31 -59°; C3-C4-O6-C7 -176°; N2-C3-N8-C9 -60°; hydrogen bond N22-H···N14 2.01 Å | 6.61 |
| 5 | C1-N2-C3-C4 -178°; N2-C3-C4-O5 -178°; C3-C4-O5-H31 -167°; C3-C4-O6-C7 46°; N2-C3-N8-C9 83° | 8.90 |

**NC(=O)CCc1cccc(CO)c1**

| conformer | shape | relative energy (kcal/mol) |
| --- | --- | --- |
| 1 | H14-N1-C2-O3 -170°; N1-C2-C4-C5 -134°; C2-C4-C5-C6 68°; C4-C5-C6-C7 -88°; C9-C10-C11-O12 -132° | 0.00 |
| 2 | H14-N1-C2-O3 -168°; N1-C2-C4-C5 -129°; C2-C4-C5-C6 65°; C4-C5-C6-C7 -91°; C9-C10-C11-O12 -127° | 0.01 |
| 3 | H14-N1-C2-O3 179°; N1-C2-C4-C5 139°; C2-C4-C5-C6 -67°; C4-C5-C6-C7 -85°; C9-C10-C11-O12 72° | 0.02 |
| 4 | H14-N1-C2-O3 -163°; N1-C2-C4-C5 -112°; C2-C4-C5-C6 61°; C4-C5-C6-C7 -102°; C9-C10-C11-O12 146° | 0.64 |

**CNc1cc(F)c2nc(/C=C(/C=N/O)n3cnnn3)nnc2n1**

| conformer | shape | relative energy (kcal/mol) |
| --- | --- | --- |
| 1 | C1-N2-C3-C4 179°; N8-C9-C10-C11 -23°; C10-C11-C12-N13 -180°; C12-N13-O14-H31 179°; C10-C11-N15-C16 119° | 0.00 |
| 2 | C1-N2-C3-C4 -180°; N8-C9-C10-C11 150°; C10-C11-C12-N13 178°; C12-N13-O14-H31 178°; C10-C11-N15-C16 127° | 1.28 |
| 3 | C1-N2-C3-C4 -179°; N8-C9-C10-C11 -5°; C10-C11-C12-N13 18°; C12-N13-O14-H31 -178°; C10-C11-N15-C16 49° | 2.06 |
| 4 | C1-N2-C3-C4 180°; N8-C9-C10-C11 -4°; C10-C11-C12-N13 -19°; C12-N13-O14-H31 178°; C10-C11-N15-C16 -47° | 2.12 |
| 5 | C1-N2-C3-C4 -179°; N8-C9-C10-C11 173°; C10-C11-C12-N13 20°; C12-N13-O14-H31 -177°; C10-C11-N15-C16 47° | 2.90 |

**CNc1cc(F)c2nc(/C=C(/C=N\O)n3cnnn3)nnc2n1**

| conformer | shape | relative energy (kcal/mol) |
| --- | --- | --- |
| 1 | C1-N2-C3-C4 179°; N8-C9-C10-C11 -15°; C10-C11-C12-N13 -2°; C12-N13-O14-H31 -179°; C10-C11-N15-C16 -60° | 0.00 |
| 2 | C1-N2-C3-C4 180°; N8-C9-C10-C11 -4°; C10-C11-C12-N13 -3°; C12-N13-O14-H31 180°; C10-C11-N15-C16 65° | 0.04 |
| 3 | C1-N2-C3-C4 180°; N8-C9-C10-C11 -20°; C10-C11-C12-N13 175°; C12-N13-O14-H31 -178°; C10-C11-N15-C16 107° | 0.42 |
| 4 | C1-N2-C3-C4 -179°; N8-C9-C10-C11 174°; C10-C11-C12-N13 3°; C12-N13-O14-H31 179°; C10-C11-N15-C16 58° | 1.25 |

**CNc1cc(F)c2nc(/C=C(\C=N\O)n3cnnn3)nnc2n1**

| conformer | shape | relative energy (kcal/mol) |
| --- | --- | --- |
| 1 | C1-N2-C3-C4 -179°; N8-C9-C10-C11 3°; C10-C11-C12-N13 -175°; C12-N13-O14-H31 -178°; C10-C11-N15-C16 -141° | 0.00 |
| 2 | C1-N2-C3-C4 178°; N8-C9-C10-C11 179°; C10-C11-C12-N13 -174°; C12-N13-O14-H31 -178°; C10-C11-N15-C16 -143° | 0.13 |
| 3 | C1-N2-C3-C4 2°; N8-C9-C10-C11 178°; C10-C11-C12-N13 -174°; C12-N13-O14-H31 -178°; C10-C11-N15-C16 -143° | 1.41 |

**CN(C)c1c[nH]c(CCO)c1S(N)(=O)=O**

| conformer | shape | relative energy (kcal/mol) |
| --- | --- | --- |
| 1 | C1-N2-C4-C5 -21°; N6-C7-C8-C9 87°; C7-C8-C9-O10 58°; C8-C9-O10-H28 44°; C7-C11-S12-N13 108°; hydrogen bond O10-H···O15 1.94 Å | 0.00 |
| 2 | C1-N2-C4-C5 -102°; N6-C7-C8-C9 103°; C7-C8-C9-O10 -58°; C8-C9-O10-H28 77°; C7-C11-S12-N13 -129° | 1.42 |
| 3 | C1-N2-C4-C5 -102°; N6-C7-C8-C9 -86°; C7-C8-C9-O10 59°; C8-C9-O10-H28 -78°; C7-C11-S12-N13 -131° | 1.75 |
| 4 | C1-N2-C4-C5 -104°; N6-C7-C8-C9 106°; C7-C8-C9-O10 -180°; C8-C9-O10-H28 -75°; C7-C11-S12-N13 -128° | 2.37 |
| 5 | C1-N2-C4-C5 -101°; N6-C7-C8-C9 -100°; C7-C8-C9-O10 -65°; C8-C9-O10-H28 -41°; C7-C11-S12-N13 -98°; hydrogen bond O10-H···O14 2.00 Å; hydrogen bond N13-H···O10 2.14 Å | 3.98 |